Computed geometry (isolated molecules, Å, at the energy minimum)

**C=C(C)C(=O)/C=C/[C@@H](O)C(=O)OC, C9H12O4**

Rotational constants (GHz): 1.571, 0.340, 0.305

25
C=C(C)C(=O)/C=C/[C@@H](O)C(=O)OC C9H12O4
H -4.018 -2.723 1.816
H -1.083 1.056 0.776
H 4.475 -0.385 -2.219
H 4.365 -0.187 -0.447
H 4.850 1.188 -1.458
O 0.463 2.735 0.002
C 0.885 1.780 -0.928
C 4.233 0.295 -1.412
C -2.716 -0.502 2.205
H 0.298 -0.245 -1.609
C 2.357 1.472 -0.695
C -3.351 -2.568 0.971
C 0.083 0.512 -0.865
C -1.620 -0.988 0.035
H -3.407 -0.763 2.994
C -2.578 -1.297 1.136
H 0.804 2.186 -1.943
H -3.935 -2.544 0.052
H 1.222 2.908 0.573
C -0.865 0.293 0.046
O 2.980 1.946 0.222
O -1.466 -1.799 -0.864
H -2.675 -3.417 0.886
H -2.154 0.409 2.331
O 2.852 0.640 -1.603

**C=C(C)C(=O)/C=C\[C@@H](O)F, C7H9FO2**

Rotational constants (GHz): 2.530, 0.817, 0.738

19
C=C(C)C(=O)/C=C\[C@@H](O)F C7H9FO2
H 0.232 -0.142 3.816
C 0.149 0.190 2.784
C -0.380 -1.439 -1.928
C 0.975 -0.676 0.537
C -0.345 -0.141 -1.600
H 1.592 -1.426 2.375
H -1.292 0.531 -3.393
H -1.717 1.458 -1.942
C 0.968 -0.698 1.874
H -0.153 1.692 -2.685
H 0.007 -2.206 -1.274
C -0.911 0.943 -2.462
H -0.822 -1.761 -2.860
O 0.086 1.460 0.054
O 0.505 1.508 2.749
H 0.492 1.772 1.813
H 1.586 -1.397 0.011
C 0.220 0.295 -0.298
F -1.191 0.038 2.431

**C=C(C)C(=O)/C=C\[C@@H](O)c1ccc([N+](=O)[O-])cc1, C13H13NO4**

Rotational constants (GHz): 1.340, 0.147, 0.137

31
C=C(C)C(=O)/C=C\[C@@H](O)c1ccc([N+](=O)[O-])cc1 C13H13NO4
C -4.766 -1.436 1.278
C 1.241 0.725 -0.943
H 0.778 0.683 1.623
H -5.305 -2.258 1.741
C 2.008 -0.440 -0.874
H -1.067 -0.157 2.878
H -4.755 -1.575 0.199
O -2.908 0.325 0.242
C -1.181 -0.009 1.813
H 3.537 2.752 -2.418
C -2.506 -0.301 1.216
O 5.655 1.734 -2.853
H 3.914 -1.354 -1.315
C 1.787 1.877 -1.501
H 1.582 -1.338 -0.446
C -3.369 -1.358 1.810
O -0.792 1.938 -0.676
C -0.144 0.454 1.102
H -1.720 1.791 -0.448
N 5.203 0.688 -2.409
H -1.865 -2.147 3.079
C -2.883 -2.205 2.725
H -3.502 -2.993 3.130
O 5.816 -0.368 -2.358
H -5.301 -0.506 1.469
C -0.161 0.707 -0.391
C 3.091 1.871 -1.983
C 3.827 0.701 -1.901
H -0.708 -0.108 -0.877
C 3.307 -0.463 -1.354
H 1.186 2.771 -1.557

**C=C(C)C(=O)/C=C/CO, C7H10O2**

Rotational constants (GHz): 3.619, 0.787, 0.654

19
C=C(C)C(=O)/C=C/CO C7H10O2
C 0.917 -0.197 0.103
C -1.470 2.079 -1.882
O -2.624 1.752 -1.132
H -1.258 0.310 0.184
C -0.328 0.488 -0.332
O 2.002 0.110 -0.363
H -0.340 -2.616 2.239
H 2.032 -2.599 2.325
H 2.721 -0.979 2.104
H 0.651 1.505 -1.866
H -3.354 2.280 -1.458
C 0.847 -1.284 1.123
C -0.319 -1.805 1.526
H 2.783 -2.123 0.788
H -1.258 3.153 -1.829
C 2.169 -1.783 1.619
H -1.270 -1.456 1.152
C -0.293 1.335 -1.362
H -1.606 1.829 -2.940